Distorted molecules, calculated positions (Å) and forces (eV/Å, ±0.009). Atoms in the order of the SMILES, hydrogens last

## CS/C=C/c1ccc([N+](=O)[O-])cc1

Energy above the relaxed shape: 1.57 eV

22
positions, forces
C -4.79 0.00 0.37 0.29 3.17 -3.79
S -3.74 -0.99 -0.66 -1.09 -1.07 -1.09
C -2.24 -0.30 -0.40 4.40 -0.32 0.78
C -1.00 -0.99 -0.51 -3.54 -1.06 -0.41
C 0.31 -0.53 -0.26 2.16 3.94 -0.30
C 0.58 0.97 -0.28 1.23 -6.44 1.05
C 1.86 1.35 0.01 0.20 1.17 -0.43
C 2.86 0.44 0.17 1.37 -2.33 -0.15
N 4.27 0.93 0.38 -2.51 -1.97 -0.06
O 4.46 2.09 0.48 0.26 3.34 0.09
O 5.11 0.09 0.48 1.53 -1.64 0.02
C 2.67 -0.99 0.07 1.09 4.53 0.55
C 1.45 -1.42 -0.12 -5.04 1.12 -0.78
H -4.53 -0.17 1.31 0.54 -0.76 4.13
H -5.81 -0.17 0.12 -0.88 -0.62 0.01
H -4.64 1.11 0.15 -0.01 -1.36 0.20
H -2.18 0.72 -0.02 -0.30 -0.04 -0.14
H -1.09 -2.07 -0.81 0.02 0.90 0.35
H -0.21 1.60 -0.38 -2.09 2.02 -0.53
H 2.10 2.40 -0.02 0.22 0.12 0.25
H 3.41 -1.69 0.16 2.15 -1.14 0.26
H 1.19 -2.43 -0.20 0.00 -1.55 -0.02

## C=C[C@H](C#CC)S/C=C\CC

Energy above the relaxed shape: 0.52 eV

25
positions, forces
C 0.57 1.63 -3.04 1.23 5.37 1.93
C -0.07 0.53 -3.00 -0.46 -4.45 -1.79
C -1.04 0.03 -1.99 0.85 1.15 0.77
C -1.38 1.07 -1.03 -0.05 -1.11 -0.60
C -1.66 1.86 -0.17 0.04 1.05 0.83
C -1.93 2.88 0.83 -0.62 -0.01 1.19
S -0.39 -1.46 -1.16 -0.12 -0.43 -0.01
C 1.00 -0.80 -0.33 -0.21 -1.21 1.44
C 1.50 -1.34 0.82 -0.13 0.70 -1.01
C 0.99 -2.50 1.61 -1.90 0.64 -1.36
C 0.82 -2.17 3.08 0.49 1.32 -0.29
H 1.28 1.97 -3.77 0.01 -0.55 -0.29
H 0.39 2.43 -2.24 0.16 -1.21 -1.07
H 0.20 -0.22 -3.79 -0.56 0.55 0.71
H -1.90 -0.32 -2.49 -0.94 -0.42 -0.44
H -2.99 3.18 0.79 0.28 0.03 -0.17
H -1.81 2.49 1.88 0.24 0.36 -1.10
H -1.32 3.79 0.70 -0.12 -0.51 0.04
H 1.45 0.04 -0.79 0.45 0.67 -0.34
H 2.39 -0.84 1.17 0.28 0.05 0.24
H 1.63 -3.35 1.41 -0.03 -0.32 0.23
H -0.04 -2.69 1.19 1.04 -0.34 0.33
H 0.14 -1.30 3.21 0.36 -0.64 -0.12
H 0.46 -3.00 3.63 -0.32 -0.68 0.52
H 1.79 -1.87 3.45 0.02 0.00 0.37

## CCCCOC

Energy above the relaxed shape: 3.47 eV

18
positions, forces
C -0.26 -2.69 -0.28 4.85 -4.81 7.13
C -0.21 -1.40 0.40 3.01 0.72 -3.81
C 0.53 -0.49 -0.77 -5.27 3.75 8.06
C 0.61 1.02 -0.06 -2.63 -1.31 -6.35
O -0.75 1.46 0.16 0.85 1.33 -0.29
C -0.71 2.85 0.59 6.82 -5.08 3.06
H -0.65 -2.74 -1.14 -3.08 -0.10 -5.79
H -0.64 -3.58 0.42 0.24 1.72 -1.44
H 0.86 -3.04 -0.41 -1.91 0.53 -0.05
H 0.45 -1.44 1.24 0.12 0.19 0.76
H -1.17 -1.08 0.61 -1.86 1.35 0.67
H -0.07 -0.32 -1.58 -1.47 0.01 -2.33
H 1.46 -0.69 -0.92 5.34 -1.99 -1.15
H 1.14 1.11 0.80 1.95 0.01 2.61
H 1.06 1.57 -0.96 -0.31 0.11 1.74
H -0.16 2.76 1.75 -0.97 0.94 -3.21
H -0.25 3.52 -0.07 1.29 0.63 -0.92
H -1.57 3.19 0.79 -6.99 1.99 1.29

## C[C@@H]1C=C[C@@H](c2ccc([N+](=O)[O-])cc2)C=C1

Energy above the relaxed shape: 3.29 eV

29
positions, forces
C -2.54 3.53 -0.79 -3.61 -2.56 2.27
C -2.06 2.07 -0.78 -3.63 -1.01 1.48
C -1.97 1.47 0.66 -1.47 1.38 -1.75
C -0.86 0.97 1.14 -3.31 -0.11 5.47
C 0.33 0.94 0.48 6.42 0.02 -4.48
C 0.92 -0.47 0.39 -0.67 -0.91 0.21
C 2.11 -0.76 1.02 -0.21 -7.74 -1.85
C 2.63 -2.18 1.03 -5.36 2.52 -3.45
C 1.77 -3.15 0.22 8.54 2.10 5.93
N 2.28 -4.45 0.32 0.30 -3.02 0.02
O 1.60 -5.34 -0.17 -1.13 -0.56 -0.91
O 3.32 -4.76 0.90 0.37 1.34 0.19
C 0.63 -2.86 -0.28 -3.82 3.90 -1.38
C 0.21 -1.52 -0.22 -1.11 0.59 -0.35
C 0.32 1.48 -0.98 -3.85 1.10 -0.98
C -0.90 1.98 -1.55 6.37 -3.20 4.10
H -3.55 3.48 -0.20 1.42 0.50 -1.10
H -1.91 4.08 -0.19 1.66 1.68 1.01
H -2.74 3.92 -1.74 0.00 0.53 -1.29
H -2.88 1.48 -1.32 0.66 0.56 0.59
H -2.87 1.53 1.28 0.27 -0.02 -0.31
H -0.87 0.67 2.28 0.07 0.31 -2.40
H 1.18 1.50 0.93 -0.87 -0.07 0.37
H 2.74 -0.15 1.46 2.57 3.66 2.26
H 3.52 -2.50 1.46 1.12 -0.34 0.59
H 0.03 -3.56 -0.71 -1.38 -1.69 -1.10
H -0.78 -1.27 -0.64 0.67 -0.13 0.24
H 1.21 1.43 -1.61 -0.14 -0.08 0.48
H -0.94 2.29 -2.49 0.11 1.25 -3.85